## Tautomeric equilibria, computed (gas phase, 298.15 K, machine-learned potential, ±0.3 kcal/mol)

tautomer A: tautomer B | ΔH (A to B) (kcal/mol) | ΔG (A to B) (kcal/mol)
CC(=O)C=C(C)O: C=C(O)CC(=C)O | 26.4 | 26.9
CC(=O)C=C(C)O: acetylacetone, CC(=O)CC(C)=O | 3.7 | 3.2
CC(=O)C=C(C)O: C=C(O)CC(C)=O | 13.9 | 14.1
CC(=O)C=C(C)O: C=C(O)C=C(C)O | 18.7 | 19.1